Calculated reaction enthalpies from bond strengths (gas phase, 298.15 K, bond dissociation enthalpies in kcal/mol, machine-learned potential, ±0.5 kcal/mol):

C#Cc1ccncc1C=O + [H][H] -> C#C + O=Cc1cccnc1; broken C-C in C#Cc1ccncc1C=O 138.3, H-H in [H][H] 104.1; formed C-H in C#C 133.2, C-H in O=Cc1cccnc1 113.2; ΔH 242.4 - 246.4 = -4.0 kcal/mol

CCC(=O)C=CCC#N + S -> CS + CC(=O)C=CCC#N; broken C-C in CCC(=O)C=CCC#N 84.1, S-H in S 90.9; formed C-S in CS 74.4, C-H in CC(=O)C=CCC#N 95.7; ΔH 175.0 - 170.1 = 4.9 kcal/mol